Conformers of CC(=O)[C@@H]1CCCCC[C@H]1[C@H](O)P(C)C, calculated (isolated molecules, atoms numbered as in the SMILES, hydrogens last, ±0.1 kcal/mol)

conformer	shape	ΔE (kcal/mol)
1	C1-C2-C4-C5 -85°; C9-C10-C11-O12 58°; C10-C11-O12-H32 -69°; C10-C11-P13-C14 -164°	0.00
2	C1-C2-C4-C5 46°; C9-C10-C11-O12 78°; C10-C11-O12-H32 78°; C10-C11-P13-C14 -164°; hydrogen bond O12-H···O3 2.09 Å	1.94
3	C1-C2-C4-C5 -43°; C9-C10-C11-O12 -178°; C10-C11-O12-H32 29°; C10-C11-P13-C14 171°; hydrogen bond O12-H···O3 2.04 Å	2.58
4	C1-C2-C4-C5 50°; C9-C10-C11-O12 73°; C10-C11-O12-H32 80°; C10-C11-P13-C14 -162°; hydrogen bond O12-H···O3 2.26 Å	2.66
5	C1-C2-C4-C5 -61°; C9-C10-C11-O12 65°; C10-C11-O12-H32 -66°; C10-C11-P13-C14 101°	3.12